Reaction enthalpies from bond strengths (calculated, gas phase, 298.15 K, bond dissociation enthalpies in kJ/mol, machine-learned potential, ±2 kJ/mol)

CCNS(=O)(=O)CS + methane (C) → CCNS(=O)(=O)CC + hydrogen sulfide (S); broken C-S in CCNS(=O)(=O)CS 321.6, C-H in methane (C) 438.0; formed C-C in CCNS(=O)(=O)CC 389.2, S-H in hydrogen sulfide (S) 380.5; ΔH 759.6 - 769.7 = -10.1 kJ/mol